**Isomers of C9H18O, calculated (gas phase, 298.15 K, from a machine-learned potential, ±0.5 kcal/mol)**

isomer: ΔH relative to the lowest isomer listed (kcal/mol)
CC(C)(C)COCC1CC1: 28.3
CC(C)(C)C1CCOCC1: 4.9
COC/C=C/CC(C)(C)C: 24.2
CCCCCCCC(C)=O: 0.0
CC[C@H](CCC1CC1)OC: 33.0
CC(C)[C@H]1CCCOCC1: 11.6